Computed electron affinities of radicals (gas phase, 298.15 K, ±0.6 kcal/mol):

radical                                          anion                                             electron affinity (kcal/mol)
[NH]S(=O)(=O)c1ccc[nH]1                          [NH-]S(=O)(=O)c1ccc[nH]1                          79.2
NS(=O)(=O)C1=CC=C[N]1                            NS(=O)(=O)c1ccc[n-]1                              74.2
[NH]S(=O)(=O)c1cccc2c1CCCC2                      [NH-]S(=O)(=O)c1cccc2c1CCCC2                      78.7
[NH]S(=O)(=O)c1cccc2cccc(NS(=O)(=O)c3ccccc3)c12  [NH-]S(=O)(=O)c1cccc2cccc(NS(=O)(=O)c3ccccc3)c12  95.5
NS(=O)(=O)c1cccc2cccc([N]S(=O)(=O)c3ccccc3)c12   NS(=O)(=O)c1cccc2cccc([N-]S(=O)(=O)c3ccccc3)c12   81.2
[NH]S(=O)(=O)c1cccc2ccccc12                      [NH-]S(=O)(=O)c1cccc2ccccc12                      80.8